Reaction energies, calculated (isolated molecules, 298.15 K, machine-learned potential, ±0.019 eV)

| reaction | type | ΔH (eV) | Gibbs energy of reaction (eV) |
| --- | --- | --- | --- |
| BCC(=C)C + hydrogen bromide (Br) ⇌ BCC(C)(C)Br | addition of hydrogen bromide to the C=C bond | -0.760 | -0.310 |